Geometry, computed (gas phase, Å, at the energy minimum)

16
C3H8N2O3
H -0.93 -1.42 0.52
N 0.80 -0.30 0.46
N -2.60 0.34 -0.52
H -0.93 0.08 1.51
O -3.10 0.94 -1.43
H 2.43 -1.06 -0.60
C 1.35 1.03 0.63
H 2.43 0.96 0.74
H 1.13 1.69 -0.21
H 1.12 -0.47 -1.64
C -0.59 -0.39 0.59
O -1.21 0.36 -0.54
O -3.13 -0.26 0.39
C 1.35 -0.99 -0.70
H 0.94 -2.00 -0.75
H 0.94 1.48 1.54

Structure: CN(C)CO[N+](=O)[O-]

16
C3H8NO3P
O -2.46 1.49 1.60
H 0.65 1.18 -2.21
H 0.29 -2.50 0.63
H 1.74 -2.33 -0.36
C 1.16 0.44 -1.58
H 1.36 -1.10 0.87
H -1.75 0.75 -0.70
N -1.27 1.52 1.79
O -0.45 0.76 0.93
H 1.97 0.02 -2.17
H -1.89 -0.64 0.39
C 0.94 -1.78 0.13
O -0.64 2.11 2.62
H 1.57 0.93 -0.70
C -1.19 0.05 -0.09
P -0.02 -0.89 -1.16

Structure: CP(C)CO[N+](=O)[O-]

14
C2H5NO5S
H 0.03 1.90 -0.74
N 2.15 -0.99 0.39
O 3.18 -0.40 0.28
O -0.17 0.53 1.70
H -1.46 2.43 0.08
C -0.11 -1.01 -0.40
S -0.98 0.23 0.57
H -0.17 -1.94 0.16
H -0.59 -1.11 -1.37
O -2.32 -0.26 0.72
O 1.22 -0.60 -0.65
O 1.79 -1.83 1.16
C -0.99 1.63 -0.49
H -1.57 1.41 -1.38

Structure: CS(=O)(=O)CO[N+](=O)[O-]

21
C8H9NO3
N 0.68 -2.60 -2.17
C -0.90 3.23 0.64
C -1.08 -0.56 0.52
C -0.49 1.78 0.55
H -0.08 3.85 0.97
H -1.74 3.36 1.32
C 0.84 1.43 0.36
H -2.49 1.02 0.78
O 0.06 -2.98 -0.97
H -1.22 3.60 -0.34
H 0.21 -2.96 1.00
H 2.25 -0.17 0.08
C 0.26 -0.91 0.32
H 1.59 2.20 0.30
C 1.21 0.09 0.24
C -1.45 0.77 0.63
H -1.83 -1.34 0.58
O 0.10 -2.99 -3.13
C 0.64 -2.35 0.20
O 1.70 -1.97 -2.09
H 1.72 -2.49 0.19

Structure: Cc1ccc(CO[N+](=O)[O-])cc1

8
CH2BrNO3
H -0.90 1.10 0.15
O 0.34 -2.33 0.71
H -0.58 0.98 -1.62
N 0.07 -1.17 0.73
O -0.11 -0.42 1.64
C -0.22 0.76 -0.62
O -0.05 -0.63 -0.60
Br 1.45 1.71 -0.38

Structure: O=[N+]([O-])OCBr

11
C2H3F2NO3
N -0.70 0.16 1.73
C -0.13 -0.68 -0.42
O -0.55 0.05 2.90
H 0.45 1.43 -0.63
O 0.06 -0.78 0.99
H 0.25 -1.63 -0.80
H -1.18 -0.56 -0.67
O -1.37 0.94 1.10
F 0.47 0.43 -2.36
C 0.69 0.44 -1.02
F 2.01 0.20 -0.82

Structure: O=[N+]([O-])OCC(F)F